# Proton affinities, calculated (gas phase, 298.15 K, ±0.02 eV)

## O=C(NCC1CC1)OCBr

ion formed	atom	proton affinity (eV)
[OH+]=C(NCC1CC1)OCBr	O	8.881

## O=C(NCC1CC1)OCC(F)(F)F

ion formed	atom	proton affinity (eV)
[OH+]=C(NCC1CC1)OCC(F)(F)F	O	8.761

## O=C(NCC1CC1)OCCO

ion formed	atom	proton affinity (eV)
OCCOC(=[OH+])NCC1CC1	O	9.524
O=C(NCC1CC1)[OH+]CCO	O	8.288

## O=C(NCC1CC1)OCCc1ccccc1

ion formed	atom	proton affinity (eV)
[OH+]=C(NCC1CC1)OCCc1ccccc1	O	9.443
O=C(NCC1CC1)[OH+]CCc1ccccc1	O	8.338

## O=C(NCCO)OCC(F)(F)F

ion formed	atom	proton affinity (eV)
OCCNC(=[OH+])OCC(F)(F)F	O	9.138

## O=C(NCCO)OCC1CC1

ion formed	atom	proton affinity (eV)
OCCNC(=[OH+])OCC1CC1	O	9.557
O=C(NCCO)[OH+]CC1CC1	O	8.709

## O=C(NCCO)OCCc1ccccc1

ion formed	atom	proton affinity (eV)
OCCNC(=[OH+])OCCc1ccccc1	O	9.527
O=C(NCCO)[OH+]CCc1ccccc1	O	8.601

## O=C(NCCO)OCCl

ion formed	atom	proton affinity (eV)
OCCNC(=[OH+])OCCl	O	9.297

## O=C(NCCO)OCF

ion formed	atom	proton affinity (eV)
OCCNC(=[OH+])OCF	O	9.191

## O=C(NCCO)OCS

ion formed	atom	proton affinity (eV)
OCCNC(=[OH+])OCS	O	9.265
O=C(NCCO)OC[SH2+]	S	7.957

## O=C(NCCc1ccccc1)OCBr

ion formed	atom	proton affinity (eV)
[OH+]=C(NCCc1ccccc1)OCBr	O	9.051
O=C(NCCc1ccccc1)[OH+]CBr	O	8.075

## O=C(NCCc1ccccc1)OCC(F)(F)F

ion formed	atom	proton affinity (eV)
[OH+]=C(NCCc1ccccc1)OCC(F)(F)F	O	8.885